# Conformers, computed (isolated molecules, atoms numbered as in the SMILES, hydrogens last, ±0.1 kcal/mol)

## C#CCBCCCO

conformer  shape                                                                                     energy above the lowest (kcal/mol)
1          C2-C3-B4-C5 1°; C3-B4-C5-C6 176°; B4-C5-C6-C7 -178°; C5-C6-C7-O8 -63°; C6-C7-O8-H19 67°   0.00
2          C2-C3-B4-C5 0°; C3-B4-C5-C6 -180°; B4-C5-C6-C7 -179°; C5-C6-C7-O8 178°; C6-C7-O8-H19 61°  0.18

## C#CCBCCO

conformer  shape                                                                     energy above the lowest (kcal/mol)
1          C2-C3-B4-C5 0°; C3-B4-C5-C6 -180°; B4-C5-C6-O7 -180°; C5-C6-O7-H16 -180°  0.00
2          C2-C3-B4-C5 -7°; C3-B4-C5-C6 -144°; B4-C5-C6-O7 59°; C5-C6-O7-H16 67°     0.03
3          C2-C3-B4-C5 0°; C3-B4-C5-C6 178°; B4-C5-C6-O7 59°; C5-C6-O7-H16 -65°      0.07
4          C2-C3-B4-C5 0°; C3-B4-C5-C6 179°; B4-C5-C6-O7 -177°; C5-C6-O7-H16 -56°    0.15
5          C2-C3-B4-C5 85°; C3-B4-C5-C6 9°; B4-C5-C6-O7 65°; C5-C6-O7-H16 178°       0.23

## C#CCBCSC

conformer  shape                                                 energy above the lowest (kcal/mol)
1          C2-C3-B4-C5 0°; C3-B4-C5-S6 180°; B4-C5-S6-C7 180°    0.00
2          C2-C3-B4-C5 -180°; C3-B4-C5-S6 0°; B4-C5-S6-C7 -180°  0.44

## C#CCBCc1ccco1

conformer  shape                                                 energy above the lowest (kcal/mol)
1          C2-C3-B4-C5 -5°; C3-B4-C5-C6 98°; B4-C5-C6-C7 -70°    0.00
2          C2-C3-B4-C5 2°; C3-B4-C5-C6 176°; B4-C5-C6-C7 118°    0.87
3          C2-C3-B4-C5 -166°; C3-B4-C5-C6 -6°; B4-C5-C6-C7 113°  0.94
4          C2-C3-B4-C5 -90°; C3-B4-C5-C6 -11°; B4-C5-C6-C7 105°  1.00
5          C2-C3-B4-C5 97°; C3-B4-C5-C6 86°; B4-C5-C6-C7 69°     1.47

## C#CCBCl

conformer  shape               energy above the lowest (kcal/mol)
1          C2-C3-B4-Cl5 0°     0.00
2          C2-C3-B4-Cl5 -179°  0.19
3          C2-C3-B4-Cl5 106°   0.50

## C#CCBF

conformer  shape             energy above the lowest (kcal/mol)
1          C2-C3-B4-F5 180°  0.00
2          C2-C3-B4-F5 122°  0.34